**Bond dissociation enthalpy by substituent (calculated, isolated molecules, 298.15 K, ±0.02 eV)**

substituent: molecule | product | bond dissociation enthalpy (eV)
isopropyl: CC(C)c1ccc(Br)s1 | CC(C)c1c[c]c(Br)s1 + [H] | 5.057
H: Brc1cccs1 | Brc1[c]ccs1 + [H] | 5.068
acetyl: CC(=O)c1ccc(Br)s1 | CC(=O)c1c[c]c(Br)s1 + [H] | 5.069
bromo: Brc1ccc(Br)s1 | Brc1[c]cc(Br)s1 + [H] | 5.060
4-cyanophenyl: N#Cc1ccc(-c2ccc(Br)s2)cc1 | N#Cc1ccc(-c2c[c]c(Br)s2)cc1 + [H] | 5.079
dimethylamino: CN(C)c1ccc(Br)s1 | CN(C)c1c[c]c(Br)s1 + [H] | 5.037
nitro: O=[N+]([O-])c1ccc(Br)s1 | O=[N+]([O-])c1c[c]c(Br)s1 + [H] | 5.092
hydroxy: Oc1ccc(Br)s1 | Oc1c[c]c(Br)s1 + [H] | 5.051

trifluoromethyl: CS(=O)(=O)CC(O)(C#N)C(F)(F)F | CS(=O)(=O)[CH]C(O)(C#N)C(F)(F)F + [H] | 4.503
4-chlorophenyl: CS(=O)(=O)CC(O)(C#N)c1ccc(Cl)cc1 | CS(=O)(=O)[CH]C(O)(C#N)c1ccc(Cl)cc1 + [H] | 4.479
4-nitrophenyl: CS(=O)(=O)CC(O)(C#N)c1ccc([N+](=O)[O-])cc1 | CS(=O)(=O)[CH]C(O)(C#N)c1ccc([N+](=O)[O-])cc1 + [H] | 4.481
H: CS(=O)(=O)CC(O)C#N | CS(=O)(=O)[CH]C(O)C#N + [H] | 4.472
isopropenyl: C=C(C)C(O)(C#N)CS(C)(=O)=O | C=C(C)C(O)(C#N)[CH]S(C)(=O)=O + [H] | 4.450
methylsulfonyl: CS(=O)(=O)CC(O)(C#N)S(C)(=O)=O | CS(=O)(=O)[CH]C(O)(C#N)S(C)(=O)=O + [H] | 4.395